Vibrations, computed (gas phase, harmonic):

CN(C)[C@@H]1C[C@H](C(=O)NC2(Br)CNC2)NC[C@H]1Cl, C11H20BrClN4O:

Frequencies (harmonic, cm-1): 21, 24, 43, 64, 71, 77, 111, 126, 144, 176, 204, 224, 243, 253, 261, 272, 286, 304, 321, 366, 372, 396, 430, 453, 458, 489, 505, 552, 571, 633, 676, 739, 777, 806, 845, 875, 876, 878, 885, 901, 942, 961, 988, 997, 1021, 1060, 1072, 1085, 1089, 1096, 1109, 1120, 1133, 1144, 1147, 1172, 1181, 1191, 1222, 1233, 1244, 1255, 1275, 1282, 1288, 1302, 1321, 1334, 1353, 1357, 1370, 1376, 1387, 1401, 1421, 1448, 1476, 1481, 1484, 1490, 1492, 1502, 1502, 1505, 1514, 1523, 1526, 1763, 2954, 2962, 3008, 3015, 3044, 3051, 3054, 3073, 3076, 3079, 3084, 3111, 3119, 3120, 3125, 3142, 3168, 3468, 3514, 3561
Zero-point energy: 844 kJ/mol
Entropy at 298.15 K (vibrations below 60 cm^-1 counted as 60): 596.2 J/(mol K)
Rotational constants (GHz): 0.626, 0.120, 0.116

C=C[C@@H]1C[C@H]1C#CC, C8H10:

Frequencies (harmonic, cm-1): 8, 60, 82, 118, 230, 274, 285, 325, 456, 491, 555, 642, 718, 823, 896, 918, 934, 944, 1016, 1052, 1058, 1058, 1076, 1091, 1110, 1136, 1202, 1234, 1328, 1345, 1420, 1430, 1464, 1492, 1494, 1499, 1690, 2315, 3047, 3119, 3121, 3146, 3154, 3157, 3168, 3174, 3242, 3250
Zero-point energy: 400 kJ/mol
Entropy at 298.15 K (vibrations below 60 cm^-1 counted as 60): 396.2 J/(mol K)
Rotational constants (GHz): 8.038, 0.806, 0.772

CC(C)(C)CC(=O)[C@@H]1CCCC[C@@H](C#N)C1, C14H23NO:

Frequencies (harmonic, cm-1): 27, 42, 47, 89, 103, 118, 152, 182, 188, 220, 234, 250, 275, 296, 301, 316, 318, 338, 369, 383, 395, 427, 440, 454, 513, 575, 597, 657, 719, 733, 780, 818, 825, 866, 888, 910, 918, 936, 949, 952, 961, 966, 973, 1024, 1035, 1052, 1058, 1065, 1088, 1119, 1151, 1173, 1184, 1217, 1226, 1233, 1245, 1271, 1276, 1286, 1315, 1316, 1340, 1347, 1352, 1368, 1382, 1385, 1402, 1402, 1402, 1407, 1426, 1432, 1478, 1486, 1488, 1489, 1491, 1491, 1496, 1501, 1511, 1514, 1516, 1521, 1758, 2284, 3023, 3025, 3027, 3030, 3032, 3034, 3036, 3038, 3044, 3052, 3062, 3069, 3082, 3085, 3088, 3094, 3099, 3101, 3102, 3104, 3104, 3107, 3129
Zero-point energy: 916 kJ/mol
Entropy at 298.15 K (vibrations below 60 cm^-1 counted as 60): 546.3 J/(mol K)
Rotational constants (GHz): 0.849, 0.332, 0.295

C1=C[C@H]([C@@H]2CO2)C=C[C@@H]1C1CCC1, C12H16O:

Frequencies (harmonic, cm-1): 23, 60, 83, 122, 128, 178, 187, 269, 329, 348, 377, 424, 510, 530, 580, 587, 644, 718, 753, 790, 820, 856, 869, 899, 912, 913, 938, 953, 961, 985, 1000, 1005, 1006, 1016, 1064, 1099, 1115, 1126, 1139, 1158, 1162, 1182, 1185, 1202, 1219, 1230, 1257, 1263, 1269, 1270, 1285, 1292, 1298, 1351, 1373, 1375, 1413, 1439, 1447, 1482, 1490, 1517, 1531, 1684, 1731, 2975, 3007, 3042, 3046, 3052, 3069, 3109, 3113, 3116, 3125, 3132, 3146, 3151, 3167, 3176, 3204
Zero-point energy: 664 kJ/mol
Entropy at 298.15 K (vibrations below 60 cm^-1 counted as 60): 452.9 J/(mol K)
Rotational constants (GHz): 1.971, 0.378, 0.366

O=C(C[C@@H](C(=O)O)c1cnno1)NC(=O)c1cscn1, C10H8N4O5S:

Frequencies (harmonic, cm-1): 19, 30, 33, 42, 54, 70, 87, 97, 123, 130, 178, 194, 217, 253, 293, 324, 330, 398, 455, 484, 527, 539, 578, 615, 623, 628, 648, 668, 684, 697, 724, 751, 769, 799, 806, 829, 839, 849, 855, 879, 896, 908, 979, 982, 1010, 1052, 1101, 1108, 1110, 1166, 1199, 1209, 1231, 1241, 1267, 1294, 1324, 1360, 1382, 1415, 1433, 1438, 1444, 1462, 1503, 1562, 1615, 1763, 1778, 1818, 3084, 3109, 3131, 3237, 3270, 3298, 3552, 3768
Zero-point energy: 500 kJ/mol
Entropy at 298.15 K (vibrations below 60 cm^-1 counted as 60): 584.1 J/(mol K)
Rotational constants (GHz): 0.709, 0.126, 0.114